Computed conformers of C=CC(=C)/C=C/[S@@](C)=O (gas phase, atoms numbered as in the SMILES, hydrogens last, ±0.1 kcal/mol)

conformer: shape | ΔE (kcal/mol)
- 1: C1-C2-C3-C4 -176°; C2-C3-C5-C6 -139°; C5-C6-S7-C8 -119° | 0.00
- 2: C1-C2-C3-C4 43°; C2-C3-C5-C6 7°; C5-C6-S7-C8 -118° | 0.08
- 3: C1-C2-C3-C4 -44°; C2-C3-C5-C6 -6°; C5-C6-S7-C8 -118° | 0.14
- 4: C1-C2-C3-C4 176°; C2-C3-C5-C6 139°; C5-C6-S7-C8 -117° | 0.18
- 5: C1-C2-C3-C4 -156°; C2-C3-C5-C6 22°; C5-C6-S7-C8 -117° | 0.61